Tautomers, computed (isolated molecules, 298.15 K, ±0.4 to 0.9 kcal/mol):

tautomer A: tautomer B | ΔH (A to B) (kcal/mol) | ΔG (A to B) (kcal/mol) | B at equilibrium (%)
O=NCN(C(=O)c1cccc2nnoc12)c1ccccc1: O=C(c1cccc2nnoc12)N(C=NO)c1ccccc1 | -15.4 | -15.4 | >99
COC=C(O)OCBr: COCC(=O)OCBr | -21.8 | -21.6 | >99
OC(=NC(Br)Cc1ccccc1)c1ccccc1: O=C(NC(Br)Cc1ccccc1)c1ccccc1 | -11.4 | -11.9 | >99